# Electron affinities of radicals (calculated, gas phase, 298.15 K, from a machine-learned potential, ±1.8 kJ/mol)

radical	anion	electron affinity (kJ/mol)
O=C(Cl)[CH]O	O=C(Cl)[CH-]O	193
O=C(F)[CH]F	O=C(F)[CH-]F	207
[O]CCCC(=O)F	O=C(F)CCC[O-]	221
O=C(Cl)[CH]C1CCC1	O=C(Cl)[CH-]C1CCC1	238
O=C(F)[CH]CCO	O=C(F)[CH-]CCO	239
O=C(Cl)[CH]CCO	O=C(Cl)[CH-]CCO	250
[O]CC(=O)Cl	O=C(Cl)C[O-]	285
O=C(O)C(=O)[CH]C1CO1	O=C(O)C(=O)[CH-]C1CO1	295
O=C(Cl)[CH][SiH3]	O=C(Cl)[CH-][SiH3]	297